Computed positions (bohr) and forces (hartree/bohr, ±0.00018), distorted molecules. Atoms in the order of the SMILES, hydrogens last

O=C1NC(=O)[C@@H](Cc2ccccc2)[C@H]1F

Energy above the relaxed shape: 0.0151 hartree

| atom | x (bohr) | y (bohr) | z (bohr) | Fx (hartree/bohr) | Fy (hartree/bohr) | Fz (hartree/bohr) |
| --- | --- | --- | --- | --- | --- | --- |
| O1 | 0.475 | -5.563 | 1.256 | -0.0033 | -0.0032 | -0.0006 |
| C2 | 1.506 | -3.599 | 1.648 | 0.0165 | 0.0205 | 0.0011 |
| N3 | 3.400 | -2.454 | 0.177 | -0.0079 | 0.0006 | -0.0014 |
| C4 | 3.941 | 0.040 | 0.867 | 0.0045 | -0.0109 | -0.0002 |
| O5 | 5.522 | 1.355 | -0.109 | -0.0044 | -0.0007 | -0.0004 |
| C6 | 2.200 | 0.735 | 3.050 | 0.0100 | 0.0003 | -0.0040 |
| C7 | 0.131 | 2.561 | 2.070 | 0.0218 | -0.0007 | 0.0078 |
| C8 | -1.194 | 1.631 | -0.255 | 0.0341 | 0.0373 | 0.0056 |
| C9 | -3.279 | 0.212 | -0.207 | -0.0411 | -0.0308 | 0.0264 |
| C10 | -4.450 | -0.618 | -2.397 | -0.0337 | -0.0312 | 0.0078 |
| C11 | -3.498 | -0.023 | -4.710 | 0.0352 | 0.0239 | -0.0015 |
| C12 | -1.278 | 1.501 | -4.803 | -0.0193 | -0.0015 | -0.0177 |
| C13 | -0.244 | 2.373 | -2.577 | 0.0373 | 0.0080 | -0.0242 |
| C14 | 1.315 | -1.805 | 3.957 | -0.0387 | -0.0262 | -0.0020 |
| F15 | -1.173 | -1.876 | 4.932 | 0.0206 | 0.0059 | -0.0081 |
| H16 | 4.003 | -3.206 | -1.478 | 0.0002 | 0.0016 | 0.0043 |
| H17 | 3.335 | 1.605 | 4.514 | -0.0001 | 0.0079 | 0.0002 |
| H18 | 1.126 | 4.385 | 1.778 | -0.0096 | -0.0108 | -0.0033 |
| H19 | -1.102 | 2.766 | 3.648 | -0.0156 | 0.0053 | 0.0084 |
| H20 | -4.069 | -0.382 | 1.611 | 0.0029 | 0.0029 | -0.0071 |
| H21 | -6.129 | -1.918 | -2.212 | 0.0200 | 0.0191 | -0.0035 |
| H22 | -4.310 | -0.636 | -6.421 | -0.0105 | -0.0081 | -0.0152 |
| H23 | -0.510 | 2.100 | -6.661 | -0.0047 | -0.0066 | 0.0170 |
| H24 | 1.558 | 3.466 | -2.733 | -0.0202 | -0.0069 | 0.0065 |
| H25 | 2.479 | -2.669 | 5.404 | 0.0057 | 0.0044 | 0.0040 |

C#CCCC(O)(O)C(F)F

Energy above the relaxed shape: 0.0094 hartree

| atom | x (bohr) | y (bohr) | z (bohr) | Fx (hartree/bohr) | Fy (hartree/bohr) | Fz (hartree/bohr) |
| --- | --- | --- | --- | --- | --- | --- |
| C1 | -4.770 | 0.883 | -3.447 | -0.0271 | -0.0020 | -0.0046 |
| C2 | -2.520 | 1.086 | -3.312 | 0.0266 | 0.0043 | -0.0009 |
| C3 | 0.249 | 1.337 | -3.080 | 0.0022 | 0.0083 | 0.0074 |
| C4 | 1.130 | 1.536 | -0.262 | -0.0144 | -0.0092 | -0.0260 |
| C5 | 0.508 | -0.872 | 1.182 | 0.0413 | 0.0258 | 0.0303 |
| O6 | -2.011 | -1.146 | 1.805 | 0.0190 | -0.0099 | 0.0254 |
| O7 | 1.566 | -2.873 | -0.178 | -0.0153 | -0.0206 | 0.0233 |
| C8 | 1.899 | -0.633 | 3.861 | -0.0336 | -0.0288 | -0.0188 |
| F9 | 4.353 | -0.173 | 3.645 | 0.0084 | 0.0065 | -0.0022 |
| F10 | 1.672 | -2.971 | 4.987 | 0.0019 | 0.0058 | -0.0004 |
| H11 | -6.780 | 0.732 | -3.707 | 0.0097 | 0.0003 | 0.0029 |
| H12 | 1.166 | -0.285 | -4.000 | -0.0029 | 0.0065 | 0.0045 |
| H13 | 0.889 | 3.087 | -4.029 | -0.0059 | -0.0097 | 0.0012 |
| H14 | 3.143 | 1.806 | -0.296 | 0.0084 | -0.0004 | 0.0019 |
| H15 | 0.262 | 3.167 | 0.622 | -0.0028 | 0.0008 | 0.0027 |
| H16 | -2.890 | -0.879 | 0.308 | -0.0267 | 0.0047 | -0.0303 |
| H17 | 1.246 | -4.340 | 0.938 | 0.0072 | 0.0126 | -0.0180 |
| H18 | 0.930 | 0.714 | 5.063 | 0.0040 | 0.0050 | 0.0017 |